Computed positions (Å) and forces (eV/Å, ±0.009), distorted molecules. Atoms in the order of the SMILES, hydrogens last

## CCC[C@@H](Cl)CC(C)=O

Energy above the relaxed shape: 0.32 eV

C1: at (0.33, 2.95, 0.34); force (-1.78, -0.54, 0.72)
C2: at (0.77, 1.91, 1.37); force (0.58, -0.45, 0.39)
C3: at (0.34, 0.44, 1.06); force (0.68, 2.31, -1.09)
C4: at (0.87, -0.05, -0.30); force (-0.93, 0.72, 0.23)
Cl5: at (2.67, -0.02, -0.29); force (-0.15, -0.11, -0.11)
C6: at (0.35, -1.40, -0.60); force (0.31, -2.04, 0.72)
C7: at (-1.14, -1.47, -0.90); force (2.30, -2.35, -0.15)
C8: at (-1.71, -2.85, -1.08); force (0.91, -1.18, 0.54)
O9: at (-1.75, -0.50, -1.09); force (-2.21, 2.92, -0.41)
H10: at (0.80, 2.78, -0.60); force (0.46, -0.11, -0.95)
H11: at (0.55, 3.95, 0.67); force (0.22, 0.37, 0.17)
H12: at (-0.78, 2.89, 0.20); force (0.88, 0.04, -0.01)
H13: at (0.38, 2.17, 2.36); force (-0.14, 0.00, -0.10)
H14: at (1.87, 1.98, 1.49); force (-0.34, -0.22, -0.12)
H15: at (-0.74, 0.48, 1.04); force (-0.21, -0.51, -0.08)
H16: at (0.71, -0.21, 1.82); force (0.13, -0.65, 0.75)
H17: at (0.52, 0.61, -1.10); force (0.39, 0.03, 0.32)
H18: at (0.89, -1.88, -1.42); force (-0.05, 0.20, -0.33)
H19: at (0.56, -2.12, 0.23); force (-0.11, 0.52, -0.22)
H20: at (-1.70, -3.38, -0.10); force (0.07, 0.32, -0.67)
H21: at (-2.73, -2.81, -1.42); force (-0.32, 0.10, -0.27)
H22: at (-1.07, -3.46, -1.78); force (-0.67, 0.63, 0.66)

Bond to hydrogen, length, relaxed length, force on H away from its neighbour:
C1–H10 1.06 1.09 1.06
C1–H11 1.08 1.09 0.44
C1–H12 1.12 1.10 -0.87
C2–H13 1.10 1.10 -0.04
C2–H14 1.11 1.09 -0.36
C3–H15 1.08 1.09 0.19
C3–H16 1.07 1.09 0.98
C4–H17 1.09 1.09 -0.34
C6–H18 1.09 1.10 0.14
C6–H19 1.12 1.09 -0.52
C8–H20 1.11 1.09 -0.74
C8–H21 1.08 1.09 0.39
C8–H22 1.13 1.09 -1.13

## C/N=C(\CCCO)[N+](=O)[O-]

Energy above the relaxed shape: 0.97 eV

C1: at (1.48, 0.30, -2.00); force (-0.01, 0.02, -0.03)
N2: at (0.80, 1.31, -1.20); force (0.08, -0.13, -0.07)
C3: at (-0.24, 1.00, -0.58); force (0.72, -0.12, -0.07)
C4: at (-1.01, -0.28, -0.46); force (0.03, 0.00, 0.02)
C5: at (-1.11, -0.76, 0.99); force (0.00, 0.00, -0.04)
C6: at (0.25, -0.94, 1.63); force (0.04, 0.00, 0.03)
O7: at (1.01, -1.83, 0.82); force (0.01, -0.02, 0.00)
N8: at (-0.85, 2.13, 0.20); force (13.78, -1.17, 0.15)
O9: at (-0.12, 2.88, 0.82); force (1.38, 0.61, 0.60)
O10: at (-1.93, 2.19, 0.17); force (-15.92, 0.82, -0.55)
H11: at (0.96, 0.18, -2.95); force (0.01, -0.01, -0.02)
H12: at (2.49, 0.65, -2.21); force (0.00, -0.01, -0.01)
H13: at (1.53, -0.66, -1.49); force (0.00, 0.00, 0.00)
H14: at (-2.01, -0.11, -0.86); force (-0.04, -0.03, -0.02)
H15: at (-0.52, -1.03, -1.07); force (-0.02, 0.01, 0.00)
H16: at (-1.63, -1.72, 1.00); force (-0.01, 0.00, 0.01)
H17: at (-1.69, -0.06, 1.58); force (-0.01, 0.00, 0.04)
H18: at (0.13, -1.34, 2.64); force (-0.01, 0.00, -0.01)
H19: at (0.76, 0.03, 1.72); force (-0.01, 0.01, -0.01)
H20: at (1.85, -1.98, 1.24); force (-0.02, 0.01, -0.01)

Bond to hydrogen, length, relaxed length, force on H away from its neighbour:
C1–H11 1.09 1.09 0.01
C1–H12 1.09 1.09 0.00
C1–H13 1.09 1.09 0.00
C4–H14 1.09 1.09 0.04
C4–H15 1.08 1.08 -0.02
C5–H16 1.09 1.09 0.00
C5–H17 1.08 1.08 0.03
C6–H18 1.09 1.09 -0.01
C6–H19 1.10 1.10 0.00
O7–H20 0.95 0.95 -0.02